Electron affinities of radicals (calculated, gas phase, 298.15 K, ±2 kJ/mol)

| radical | anion | electron affinity (kJ/mol) |
| --- | --- | --- |
| CNC(=O)[C](N)c1ccc(C#N)cc1 | CNC(=O)[C-](N)c1ccc(C#N)cc1 | 193.0 |
| [O]CCC1C=COC=C1 | [O-]CCC1C=COC=C1 | 199.9 |
| [O]CCc1cccc2[nH]ncc12 | [O-]CCc1cccc2[nH]ncc12 | 211.5 |
| CNC(=O)C([NH])c1ccc(C#N)cc1 | CNC(=O)C([NH-])c1ccc(C#N)cc1 | 215.4 |
| O=NC(C[CH]C(=O)O)c1ccccc1 | O=NC(C[CH-]C(=O)O)c1ccccc1 | 216.8 |
| [CH2]C(=O)OC1CCN(S(C)(=O)=O)C(=O)C1 | [CH2-]C(=O)OC1CCN(S(C)(=O)=O)C(=O)C1 | 230.5 |
| [CH2]S(=O)(=O)N1CCC(OC(C)=O)CC1=O | [CH2-]S(=O)(=O)N1CCC(OC(C)=O)CC1=O | 249.0 |
| CC(=O)OC1[CH]C(=O)N(S(C)(=O)=O)CC1 | CC(=O)OC1[CH-]C(=O)N(S(C)(=O)=O)CC1 | 263.0 |
| OCCc1cccc2c1C=N[N]2 | OCCc1cccc2[n-]ncc12 | 290.2 |
| C=Cc1cc([S])nc([N+](=O)[O-])c1 | C=Cc1cc([S-])nc([N+](=O)[O-])c1 | 313.6 |
| C[N]C(=O)C(N)c1ccc(C#N)cc1 | C[N-]C(=O)C(N)c1ccc(C#N)cc1 | 325.9 |
| [O]C(=O)CCC(N=O)c1ccccc1 | O=NC(CCC(=O)[O-])c1ccccc1 | 362.4 |